## Computed effects of one substituent (gas phase, 298.15 K, machine-learned potential, ±2 kJ/mol)

### Addition of methanol to the carbonyl group with CO

| substituent | molecule | product | reaction enthalpy (kJ/mol) |
| --- | --- | --- | --- |
| nitro | CC(=O)Nc1cccc(C(=O)C[N+](=O)[O-])c1 | COC(O)(C[N+](=O)[O-])c1cccc(NC(C)=O)c1 | -53 |
| fluoro | CC(=O)Nc1cccc(C(=O)CF)c1 | COC(O)(CF)c1cccc(NC(C)=O)c1 | -49 |
| amino | CC(=O)Nc1cccc(C(=O)CN)c1 | COC(O)(CN)c1cccc(NC(C)=O)c1 | -46 |
| mercapto | CC(=O)Nc1cccc(C(=O)CS)c1 | COC(O)(CS)c1cccc(NC(C)=O)c1 | -38 |
| acetoxy | CC(=O)Nc1cccc(C(=O)COC(C)=O)c1 | COC(O)(COC(C)=O)c1cccc(NC(C)=O)c1 | -37 |
| cyclopropyl | CC(=O)Nc1cccc(C(=O)CC2CC2)c1 | COC(O)(CC1CC1)c1cccc(NC(C)=O)c1 | -37 |
| hydroxy | CC(=O)Nc1cccc(C(=O)CO)c1 | COC(O)(CO)c1cccc(NC(C)=O)c1 | -36 |
| trifluoromethyl | CC(=O)Nc1cccc(C(=O)CC(F)(F)F)c1 | COC(O)(CC(F)(F)F)c1cccc(NC(C)=O)c1 | -33 |
| methyl | CCC(=O)c1cccc(NC(C)=O)c1 | CCC(O)(OC)c1cccc(NC(C)=O)c1 | -28 |
| isopropyl | CC(=O)Nc1cccc(C(=O)CC(C)C)c1 | COC(O)(CC(C)C)c1cccc(NC(C)=O)c1 | -24 |
| ethyl | CCCC(=O)c1cccc(NC(C)=O)c1 | CCCC(O)(OC)c1cccc(NC(C)=O)c1 | -23 |
| hydroxymethyl | CC(=O)Nc1cccc(C(=O)CCO)c1 | COC(O)(CCO)c1cccc(NC(C)=O)c1 | -22 |

### Bond dissociation enthalpy

| substituent | molecule | product | bond dissociation enthalpy (kJ/mol) |
| --- | --- | --- | --- |
| dihydroxyboryl | COC(=O)c1cccc(B(O)O)c1 | COC(=O)c1[c]c(B(O)O)ccc1 + [H] | 466 |
| carbamoyl | COC(=O)c1cccc(C(N)=O)c1 | COC(=O)c1[c]c(C(N)=O)ccc1 + [H] | 468 |
| acetyl | COC(=O)c1cccc(C(C)=O)c1 | COC(=O)c1[c]c(C(C)=O)ccc1 + [H] | 473 |
| methylthio | COC(=O)c1cccc(SC)c1 | COC(=O)c1[c]c(SC)ccc1 + [H] | 474 |
| phenyl | COC(=O)c1cccc(-c2ccccc2)c1 | COC(=O)c1[c]c(-c2ccccc2)ccc1 + [H] | 475 |
| 2-hydroxyethyl | COC(=O)c1cccc(CCO)c1 | COC(=O)c1[c]c(CCO)ccc1 + [H] | 475 |
| benzyl | COC(=O)c1cccc(Cc2ccccc2)c1 | COC(=O)c1[c]c(Cc2ccccc2)ccc1 + [H] | 476 |
| H | COC(=O)c1ccccc1 | COC(=O)c1[c]cccc1 + [H] | 476 |
| mercapto | COC(=O)c1cccc(S)c1 | COC(=O)c1[c]c(S)ccc1 + [H] | 476 |
| cyanomethyl | COC(=O)c1cccc(CC#N)c1 | COC(=O)c1[c]c(CC#N)ccc1 + [H] | 477 |
| vinyl | C=Cc1cccc(C(=O)OC)c1 | C=Cc1[c]c(C(=O)OC)ccc1 + [H] | 477 |
| nitro | COC(=O)c1cccc([N+](=O)[O-])c1 | COC(=O)c1[c]c([N+](=O)[O-])ccc1 + [H] | 488 |

| substituent | molecule | product | bond dissociation enthalpy (kJ/mol) |
| --- | --- | --- | --- |
| acetamido | CC(=O)Nc1cscc1C(F)(F)F | CC(=O)Nc1[c]scc1C(F)(F)F + [H] | 488 |
| isopropyl | CC(C)c1cscc1C(F)(F)F | CC(C)c1[c]scc1C(F)(F)F + [H] | 493 |
| vinyl | C=Cc1cscc1C(F)(F)F | C=Cc1[c]scc1C(F)(F)F + [H] | 494 |
| aminomethyl | NCc1cscc1C(F)(F)F | NCc1[c]scc1C(F)(F)F + [H] | 494 |
| H | FC(F)(F)c1ccsc1 | FC(F)(F)c1c[c]sc1 + [H] | 495 |
| amino | Nc1cscc1C(F)(F)F | Nc1[c]scc1C(F)(F)F + [H] | 498 |
| methoxy | COc1cscc1C(F)(F)F | COc1[c]scc1C(F)(F)F + [H] | 498 |
| bromo | FC(F)(F)c1cscc1Br | FC(F)(F)c1cs[c]c1Br + [H] | 501 |
| formyl | O=Cc1cscc1C(F)(F)F | O=Cc1[c]scc1C(F)(F)F + [H] | 502 |
| methylsulfonyl | CS(=O)(=O)c1cscc1C(F)(F)F | CS(=O)(=O)c1[c]scc1C(F)(F)F + [H] | 504 |
| fluoro | Fc1cscc1C(F)(F)F | Fc1[c]scc1C(F)(F)F + [H] | 505 |
| nitro | O=[N+]([O-])c1cscc1C(F)(F)F | O=[N+]([O-])c1[c]scc1C(F)(F)F + [H] | 506 |